Calculated conformers of Fc1ccc(CC(=S)OCc2ccncc2)cc1 (isolated molecules, atoms numbered as in the SMILES, hydrogens last, ±0.4 kJ/mol)

{"conformer": "1", "shape": "C4-C5-C6-C7 -75°; C5-C6-C7-S8 105°; C6-C7-O9-C10 169°; C7-O9-C10-C11 -75°; O9-C10-C11-C12 -31°", "energy_above_the_lowest_kj_per_mol": 0.00}
{"conformer": "2", "shape": "C4-C5-C6-C7 -106°; C5-C6-C7-S8 -104°; C6-C7-O9-C10 -167°; C7-O9-C10-C11 76°; O9-C10-C11-C12 -146°", "energy_above_the_lowest_kj_per_mol": 0.26}
{"conformer": "3", "shape": "C4-C5-C6-C7 -89°; C5-C6-C7-S8 109°; C6-C7-O9-C10 175°; C7-O9-C10-C11 -170°; O9-C10-C11-C12 -134°", "energy_above_the_lowest_kj_per_mol": 4.10}
{"conformer": "4", "shape": "C4-C5-C6-C7 90°; C5-C6-C7-S8 111°; C6-C7-O9-C10 175°; C7-O9-C10-C11 -166°; O9-C10-C11-C12 -136°", "energy_above_the_lowest_kj_per_mol": 4.12}